# Bond dissociation enthalpies, calculated (isolated molecules, 298.15 K, ±2 kJ/mol)

## CC(=O)CC1NC(=O)C1CCO

bond  radicals formed                                    bond dissociation enthalpy (kJ/mol)
C-C   C[C]=O (acetyl radical) + [CH2]C1NC(=O)C1CCO       351
C-C   [CH2]C(C)=O + O=C1N[CH]C1CCO                       357
C-C   [CH3] (methyl radical) + O=[C]CC1NC(=O)C1CCO       361
C-C   [CH2]C1C(=O)NC1CC(C)=O + [CH2]O                    373
C-H   CC(=O)CC1NC(=O)C1C[CH]O + [H] (hydrogen atom)      387
C-H   CC(=O)[CH]C1NC(=O)C1CCO + [H] (hydrogen atom)      388
C-C   CC(=O)CC1[CH]C(=O)N1 + [CH2]CO                     392
C-H   CC(=O)CC1NC(=O)[C]1CCO + [H] (hydrogen atom)       400
C-H   [CH2]C(=O)CC1NC(=O)C1CCO + [H] (hydrogen atom)     405
C-O   [CH2]CC1C(=O)NC1CC(C)=O + [OH] (hydroxyl radical)  405
C-H   CC(=O)C[C]1NC(=O)C1CCO + [H] (hydrogen atom)       407
C-H   CC(=O)CC1NC(=O)C1[CH]CO + [H] (hydrogen atom)      412
O-H   CC(=O)CC1NC(=O)C1CC[O] + [H] (hydrogen atom)       450
N-H   CC(=O)CC1[N]C(=O)C1CCO + [H] (hydrogen atom)       457

## CSCNS(=O)(=O)CS(C)(=O)=O

bond  radicals formed                                     bond dissociation enthalpy (kJ/mol)
C-S   C[S] + [CH2]NS(=O)(=O)CS(C)(=O)=O                   287
C-S   [CH2]S(=O)(=O)NCSC + C[S](=O)=O                     299
C-S   [CH3] (methyl radical) + CS(=O)(=O)CS(=O)(=O)NC[S]  310
C-S   CSCN[S](=O)=O + [CH2]S(C)(=O)=O                     315
C-S   CSCNS(=O)(=O)C[S](=O)=O + [CH3] (methyl radical)    317
N-S   CSC[NH] + CS(=O)(=O)C[S](=O)=O                      330
C-N   [CH2]SC + CS(=O)(=O)CS([NH])(=O)=O                  357
C-H   CS[CH]NS(=O)(=O)CS(C)(=O)=O + [H] (hydrogen atom)   383
C-H   [CH2]SCNS(=O)(=O)CS(C)(=O)=O + [H] (hydrogen atom)  402
C-H   CSCNS(=O)(=O)[CH]S(C)(=O)=O + [H] (hydrogen atom)   430
N-H   CSC[N]S(=O)(=O)CS(C)(=O)=O + [H] (hydrogen atom)    435
C-H   [CH2]S(=O)(=O)CS(=O)(=O)NCSC + [H] (hydrogen atom)  439